Geometry (calculated, isolated molecules, Å, at the energy minimum)

18
C7H7NO3
H 1.442 1.269 1.783
C -1.779 1.523 1.265
H -0.610 3.025 2.309
O -1.487 0.326 0.688
H -2.809 1.826 1.217
H 1.939 -0.187 -2.777
C -0.150 0.122 0.862
H 1.384 -1.304 0.744
O -1.263 -1.986 -1.683
H -0.242 -1.965 0.463
C 1.875 -0.304 -1.685
C 0.402 1.167 1.527
O 2.748 0.076 -0.939
C -0.666 2.083 1.794
C 0.419 -1.123 0.275
H -1.724 -2.219 -2.493
C 0.646 -0.972 -1.199
N -0.125 -1.357 -2.150

Structure: O=C/C(Cc1ccco1)=N/O